# Calculated geometry (isolated molecules, Å, at the energy minimum)

17
C9H5BrFN
C 0.19 -0.28 0.53
C 0.69 1.96 1.28
H 1.02 0.22 2.46
Br -1.41 -2.97 -2.86
H -0.39 -3.56 -0.18
N -0.74 -0.58 -1.70
C -0.76 -1.85 -1.47
C 0.14 -1.68 0.72
C 0.23 2.44 0.04
H 1.05 2.67 2.01
C -0.33 -2.49 -0.28
C -0.27 0.23 -0.71
H -0.59 2.01 -1.89
F 0.26 3.76 -0.16
C -0.24 1.62 -0.95
H 0.48 -2.11 1.65
C 0.67 0.61 1.51
SMILES: Fc1ccc2ccc(Br)nc2c1